## Bond dissociation enthalpy by substituent, computed (gas phase, 298.15 K, from a machine-learned potential, ±2 kJ/mol)

| substituent | molecule | product | bond dissociation enthalpy (kJ/mol) |
| --- | --- | --- | --- |
| methylsulfonyl | CS(=O)(=O)CCCCN | CS(=O)(=O)CC[CH]CN + [H] | 408.5 |
| tert-butyl | CC(C)(C)CCCCN | CC(C)(C)CC[CH]CN + [H] | 414.9 |
| nitro | NCCCC[N+](=O)[O-] | NC[CH]CC[N+](=O)[O-] + [H] | 414.7 |
| fluoromethyl | NCCCCCF | NC[CH]CCCF + [H] | 414.3 |
| acetoxy | CC(=O)OCCCCN | CC(=O)OCC[CH]CN + [H] | 415.7 |
| chloromethyl | NCCCCCCl | NC[CH]CCCCl + [H] | 414.5 |
| ethyl | CCCCCCN | CCCC[CH]CN + [H] | 415.5 |
| bromo | NCCCCBr | NC[CH]CCBr + [H] | 415.5 |
| phenyl | NCCCCc1ccccc1 | NC[CH]CCc1ccccc1 + [H] | 416.1 |
| chloro | NCCCCCl | NC[CH]CCCl + [H] | 414.7 |
| hydroxymethyl | NCCCCCO | NC[CH]CCCO + [H] | 404.4 |
| dimethylamino | CN(C)CCCCN | CN(C)CC[CH]CN + [H] | 415.2 |

| substituent | molecule | product | bond dissociation enthalpy (kJ/mol) |
| --- | --- | --- | --- |
| dimethylamino | CN(C)COC(=O)c1cccc(C#N)c1 | CN(C)COC(=O)c1[c]ccc(C#N)c1 + [H] | 477.8 |
| methoxy | COCOC(=O)c1cccc(C#N)c1 | COCOC(=O)c1[c]ccc(C#N)c1 + [H] | 479.0 |
| isopropyl | CC(C)COC(=O)c1cccc(C#N)c1 | CC(C)COC(=O)c1[c]ccc(C#N)c1 + [H] | 478.6 |
| acetoxy | CC(=O)OCOC(=O)c1cccc(C#N)c1 | CC(=O)OCOC(=O)c1[c]ccc(C#N)c1 + [H] | 479.3 |
| H | COC(=O)c1cccc(C#N)c1 | COC(=O)c1[c]ccc(C#N)c1 + [H] | 478.8 |
| carbamoyl | N#Cc1cccc(C(=O)OCC(N)=O)c1 | N#Cc1cc[c]c(C(=O)OCC(N)=O)c1 + [H] | 478.9 |
| tert-butyl | CC(C)(C)COC(=O)c1cccc(C#N)c1 | CC(C)(C)COC(=O)c1[c]ccc(C#N)c1 + [H] | 478.3 |
| methyl | CCOC(=O)c1cccc(C#N)c1 | CCOC(=O)c1[c]ccc(C#N)c1 + [H] | 478.9 |
| bromo | N#Cc1cccc(C(=O)OCBr)c1 | N#Cc1cc[c]c(C(=O)OCBr)c1 + [H] | 483.2 |
| nitro | N#Cc1cccc(C(=O)OC[N+](=O)[O-])c1 | N#Cc1cc[c]c(C(=O)OC[N+](=O)[O-])c1 + [H] | 479.2 |
| ethyl | CCCOC(=O)c1cccc(C#N)c1 | CCCOC(=O)c1[c]ccc(C#N)c1 + [H] | 478.6 |
| amino | N#Cc1cccc(C(=O)OCN)c1 | N#Cc1cc[c]c(C(=O)OCN)c1 + [H] | 478.8 |

| substituent | molecule | product | bond dissociation enthalpy (kJ/mol) |
| --- | --- | --- | --- |
| ethynyl | C#CCNC(=O)NCBr | C#CC[N]C(=O)NCBr + [H] | 439.3 |
| methylthio | CSCNC(=O)NCBr | CSC[N]C(=O)NCBr + [H] | 426.2 |
| cyano | N#CCNC(=O)NCBr | N#CC[N]C(=O)NCBr + [H] | 441.6 |
| cyclopropyl | O=C(NCBr)NCC1CC1 | O=C([N]CC1CC1)NCBr + [H] | 433.8 |
| ethyl | CCCNC(=O)NCBr | CCC[N]C(=O)NCBr + [H] | 432.9 |
| formyl | O=CCNC(=O)NCBr | O=CC[N]C(=O)NCBr + [H] | 443.1 |
| tert-butyl | CC(C)(C)CNC(=O)NCBr | CC(C)(C)C[N]C(=O)NCBr + [H] | 432.9 |
| benzyl | O=C(NCBr)NCCc1ccccc1 | O=C([N]CCc1ccccc1)NCBr + [H] | 436.6 |
| phenyl | O=C(NCBr)NCc1ccccc1 | O=C([N]Cc1ccccc1)NCBr + [H] | 432.5 |
| isopropyl | CC(C)CNC(=O)NCBr | CC(C)C[N]C(=O)NCBr + [H] | 434.7 |
| chloro | O=C(NCCl)NCBr | O=C([N]CCl)NCBr + [H] | 442.3 |
| vinyl | C=CCNC(=O)NCBr | C=CC[N]C(=O)NCBr + [H] | 433.0 |